Enthalpies of isomers of C6H9NO3 (calculated, gas phase, 298.15 K, machine-learned potential, ±0.5 kcal/mol):

isomer	relative enthalpy (kcal/mol)
N#CC[C@H](O)[C@@H](O)[C@H]1CO1	24.0
NC[C@H](O)/C=C/C(=O)C=O	17.9
NCC(=O)/C=C\[C@H](O)C=O	14.6
C#CC[C@H](O)[C@H](O)C(N)=O	13.5
CC(=O)C(=O)/C=C\[C@H](N)O	7.8
N#CC[C@H](O)[C@@H](O)CC=O	0.0